# Calculated enthalpies of isomers (gas phase, 298.15 K)

## C10H12OS (±0.5 kcal/mol)

{"isomer": "CC(=O)CSCc1ccccc1", "delta_h_relative_to_the_lowest_isomer_listed_kcal_per_mol": 0.0}
{"isomer": "O[C@H]1C=CCC[C@@H]1c1cccs1", "delta_h_relative_to_the_lowest_isomer_listed_kcal_per_mol": 13.0}
{"isomer": "CS/C=C(/C)Oc1ccccc1", "delta_h_relative_to_the_lowest_isomer_listed_kcal_per_mol": 20.8}
{"isomer": "COc1ccc(/C=C/SC)cc1", "delta_h_relative_to_the_lowest_isomer_listed_kcal_per_mol": 23.0}
{"isomer": "C=CC/C=C(\\O)Cc1cccs1", "delta_h_relative_to_the_lowest_isomer_listed_kcal_per_mol": 29.8}
{"isomer": "SCOc1cccc(C2CC2)c1", "delta_h_relative_to_the_lowest_isomer_listed_kcal_per_mol": 30.7}

## C14H16N4O3S2 (±1 kcal/mol)

{"isomer": "O=S(=O)(N[C@H]1C[C@H]2CCCS[C@H]2O1)c1cccc2nncnc12", "delta_h_relative_to_the_lowest_isomer_listed_kcal_per_mol": 0.0}
{"isomer": "C=CONc1c([C@H](C)c2snnc2C)ccc(S)c1/C(O)=N/O", "delta_h_relative_to_the_lowest_isomer_listed_kcal_per_mol": 69.1}

## C10H11FN7O3PS2 (±0.3 kcal/mol)

{"isomer": "CP(C)[C@]1(/N=N/c2nnno2)[C@H](C(=O)O)CSc2snnc2[C@@H]1F", "delta_h_relative_to_the_lowest_isomer_listed_kcal_per_mol": 0.0}
{"isomer": "CP(C)[C@]1(/N=N/c2nnno2)[C@H](C(=O)O)CSc2snnc2[C@H]1F", "delta_h_relative_to_the_lowest_isomer_listed_kcal_per_mol": 0.8}

## C5H9NO3S (±0.2 kcal/mol)

{"isomer": "C[C@H]1NC(=O)[C@@H]1S(C)(=O)=O", "delta_h_relative_to_the_lowest_isomer_listed_kcal_per_mol": 0.0}
{"isomer": "C[C@H]1NC(=O)[C@H]1S(C)(=O)=O", "delta_h_relative_to_the_lowest_isomer_listed_kcal_per_mol": 1.8}

## C10H21N3O4S (±0.3 kcal/mol)

{"isomer": "CN[C@]1(S(N)(=O)=O)CCCC[C@H](NOC(C)=O)C1", "delta_h_relative_to_the_lowest_isomer_listed_kcal_per_mol": 0.0}
{"isomer": "CN[C@]1(S(N)(=O)=O)CCCC[C@@H](NOC(C)=O)C1", "delta_h_relative_to_the_lowest_isomer_listed_kcal_per_mol": 2.2}

## CH4BNO4 (±0.3 kcal/mol)

{"isomer": "O=C(O)NB(O)O", "delta_h_relative_to_the_lowest_isomer_listed_kcal_per_mol": 0.0}
{"isomer": "O=[N+]([O-])CB(O)O", "delta_h_relative_to_the_lowest_isomer_listed_kcal_per_mol": 107.5}
{"isomer": "O=NOCB(O)O", "delta_h_relative_to_the_lowest_isomer_listed_kcal_per_mol": 112.4}

## C13H20F2N4O5 (±0.3 kcal/mol)

{"isomer": "COc1ccnc(CO[C@H]2N(C(F)F)CCN2[C@H](O)OCCO)n1", "delta_h_relative_to_the_lowest_isomer_listed_kcal_per_mol": 0.0}
{"isomer": "COc1ccnc(CO[C@H]2N(C(F)F)CCN2[C@@H](O)OCCO)n1", "delta_h_relative_to_the_lowest_isomer_listed_kcal_per_mol": 1.8}

## C8H10O3S (±0.2 kcal/mol)

{"isomer": "C=C/C=C(\\SC)C(=O)OC(C)=O", "delta_h_relative_to_the_lowest_isomer_listed_kcal_per_mol": 0.0}
{"isomer": "C=C/C=C(/SC)C(=O)OC(C)=O", "delta_h_relative_to_the_lowest_isomer_listed_kcal_per_mol": 1.7}